## Geometry and vibrations (computed, isolated molecules, Å, at the energy minimum)

### C[Si](C)(C)Oc1nnsn1, C4H9N3OSSi

19
C[Si](C)(C)Oc1nnsn1
C -0.654 -1.818 0.003
Si 0.503 -0.401 0.295
C 1.569 -0.679 1.783
C 1.510 0.007 -1.206
O -0.395 0.962 0.749
C -1.310 1.573 0.032
N -1.629 1.128 -1.232
N -2.549 1.863 -1.767
S -2.973 3.051 -0.700
N -1.960 2.627 0.484
H -1.280 -2.001 0.877
H -1.301 -1.624 -0.852
H -0.089 -2.730 -0.199
H 2.214 -1.546 1.636
H 2.205 0.185 1.976
H 0.962 -0.857 2.671
H 2.134 0.884 -1.031
H 0.871 0.202 -2.065
H 2.170 -0.827 -1.454

Frequencies (harmonic, cm-1): 36, 62, 98, 135, 152, 158, 179, 191, 207, 243, 246, 323, 393, 552, 599, 631, 664, 684, 702, 710, 759, 780, 781, 794, 852, 874, 878, 883, 916, 1076, 1198, 1292, 1294, 1301, 1367, 1452, 1461, 1462, 1465, 1469, 1480, 1556, 3032, 3033, 3035, 3112, 3113, 3118, 3125, 3132, 3133
Zero-point energy: 86.1 kcal/mol
Entropy at 298.15 K (vibrations below 60 cm^-1 counted as 60): 457.9 J/(mol K)
Rotational constants (GHz): 2.334, 0.557, 0.524

### C[Si](C)(C)Sc1nsnc1F, C5H9FN2S2Si

20
C[Si](C)(C)Sc1nsnc1F
C 2.204 -1.034 1.311
Si 0.619 -0.696 0.396
C 0.632 -1.494 -1.281
C -0.859 -1.197 1.402
S 0.706 1.469 0.208
C -0.786 1.826 -0.621
N -1.671 0.946 -1.043
S -2.893 1.776 -1.760
N -2.322 3.293 -1.550
C -1.192 3.165 -0.929
F -0.464 4.214 -0.604
H 2.310 -2.107 1.480
H 2.218 -0.539 2.282
H 3.071 -0.698 0.743
H 0.654 -2.580 -1.169
H 1.512 -1.194 -1.848
H -0.257 -1.226 -1.848
H -1.784 -0.937 0.891
H -0.847 -2.277 1.561
H -0.850 -0.710 2.377

Frequencies (harmonic, cm-1): 25, 58, 85, 136, 146, 156, 162, 176, 178, 204, 218, 228, 246, 317, 442, 450, 522, 530, 609, 640, 693, 706, 707, 729, 767, 774, 785, 815, 868, 875, 876, 888, 1131, 1286, 1288, 1296, 1352, 1436, 1451, 1461, 1462, 1463, 1470, 1481, 1558, 3031, 3032, 3032, 3112, 3113, 3114, 3123, 3139, 3140
Zero-point energy: 87.2 kcal/mol
Entropy at 298.15 K (vibrations below 60 cm^-1 counted as 60): 490.5 J/(mol K)
Rotational constants (GHz): 1.322, 0.466, 0.387

### C[Si](C)(C)Sc1occc1C(=O)Nc1cn[nH]n1, C10H14N4O2SSi

32
C[Si](C)(C)Sc1occc1C(=O)Nc1cn[nH]n1
C -0.303 1.030 1.543
Si 1.041 -0.190 1.943
C 0.703 -1.088 3.535
C 2.708 0.629 1.919
S 1.051 -1.788 0.462
C 1.612 -0.861 -0.907
O 2.957 -0.836 -1.111
C 3.181 -0.073 -2.219
C 2.017 0.389 -2.724
C 0.982 -0.125 -1.878
C -0.449 0.174 -2.099
O -0.798 0.978 -2.946
N -1.330 -0.498 -1.305
C -2.695 -0.262 -1.298
C -3.509 0.519 -2.135
N -4.764 0.405 -1.700
N -4.665 -0.402 -0.664
N -3.448 -0.840 -0.364
H -0.319 1.817 2.300
H -0.136 1.504 0.575
H -1.284 0.555 1.525
H 1.487 -1.813 3.754
H -0.250 -1.616 3.493
H 0.656 -0.379 4.363
H 2.754 1.406 2.685
H 2.897 1.098 0.953
H 3.505 -0.090 2.107
H 4.209 0.034 -2.509
H 1.870 1.013 -3.587
H -0.971 -1.132 -0.604
H -3.243 1.122 -2.980
H -5.466 -0.680 -0.129

Frequencies (harmonic, cm-1): 20, 27, 29, 61, 68, 88, 103, 147, 154, 162, 173, 187, 199, 209, 218, 224, 229, 273, 284, 326, 363, 375, 454, 479, 490, 549, 604, 620, 639, 662, 688, 704, 708, 709, 718, 752, 760, 771, 776, 792, 864, 871, 872, 874, 882, 889, 906, 988, 1024, 1048, 1069, 1139, 1150, 1172, 1195, 1215, 1257, 1292, 1292, 1299, 1312, 1349, 1413, 1438, 1452, 1456, 1458, 1465, 1466, 1475, 1512, 1521, 1553, 1597, 1627, 1733, 3025, 3029, 3031, 3106, 3111, 3114, 3120, 3124, 3127, 3273, 3295, 3319, 3520, 3694
Zero-point energy: 151.3 kcal/mol
Entropy at 298.15 K (vibrations below 60 cm^-1 counted as 60): 601.5 J/(mol K)
Rotational constants (GHz): 0.494, 0.259, 0.192

### C[Si](C)(C)c1[nH]c(/N=N/c2cnccn2)nc1/N=N/c1ccsc1, C14H16N8SSi

40
C[Si](C)(C)c1[nH]c(/N=N/c2cnccn2)nc1/N=N/c1ccsc1
C 1.714 -2.246 2.335
Si 0.668 -2.426 0.799
C -0.890 -3.380 1.154
C 1.633 -3.221 -0.579
C 0.201 -0.688 0.274
N 0.542 0.473 0.911
C 0.012 1.512 0.203
N 0.158 2.846 0.558
N 0.843 2.986 1.606
C 1.019 4.341 1.989
C 0.629 5.431 1.202
N 0.825 6.682 1.607
C 1.412 6.832 2.799
C 1.804 5.745 3.569
N 1.614 4.489 3.168
N -0.655 1.114 -0.857
C -0.542 -0.245 -0.819
N -1.072 -1.163 -1.726
N -1.709 -0.653 -2.684
C -2.220 -1.614 -3.570
C -2.117 -3.038 -3.479
C -2.733 -3.653 -4.524
S -3.436 -2.526 -5.615
C -2.913 -1.203 -4.680
H 2.611 -1.654 2.143
H 2.040 -3.225 2.689
H 1.159 -1.775 3.149
H -1.540 -3.373 0.279
H -1.442 -2.943 1.988
H -0.662 -4.417 1.406
H 2.548 -2.667 -0.792
H 1.909 -4.245 -0.320
H 1.034 -3.245 -1.490
H 1.085 0.587 1.752
H 0.162 5.276 0.241
H 1.574 7.844 3.142
H 2.284 5.886 4.528
H -1.612 -3.551 -2.677
H -2.817 -4.709 -4.716
H -3.120 -0.185 -4.965

Frequencies (harmonic, cm-1): 11, 26, 28, 32, 36, 48, 69, 90, 103, 110, 154, 158, 160, 164, 172, 173, 174, 189, 223, 229, 239, 268, 308, 358, 361, 388, 403, 422, 449, 474, 534, 545, 583, 610, 629, 636, 639, 657, 669, 682, 699, 700, 708, 708, 728, 738, 771, 772, 784, 813, 815, 841, 865, 868, 870, 872, 889, 912, 920, 924, 970, 972, 994, 1028, 1040, 1076, 1083, 1110, 1163, 1183, 1196, 1213, 1250, 1255, 1287, 1289, 1296, 1313, 1329, 1391, 1418, 1427, 1440, 1455, 1460, 1462, 1463, 1466, 1472, 1480, 1485, 1499, 1503, 1512, 1559, 1566, 1583, 1615, 3024, 3029, 3029, 3106, 3109, 3113, 3114, 3120, 3121, 3183, 3200, 3217, 3237, 3255, 3258, 3632
Zero-point energy: 185.1 kcal/mol
Entropy at 298.15 K (vibrations below 60 cm^-1 counted as 60): 693.8 J/(mol K)
Rotational constants (GHz): 0.327, 0.082, 0.067

### C[Si](C)(C)c1[nH]c(/N=N/c2cnccn2)nc1/N=N\c1ccsc1, C14H16N8SSi

40
C[Si](C)(C)c1[nH]c(/N=N/c2cnccn2)nc1/N=N\c1ccsc1
C -1.010 2.772 -3.015
Si -0.541 2.999 -1.230
C -2.027 3.443 -0.190
C 0.816 4.256 -1.049
C 0.082 1.356 -0.569
N -0.438 0.656 0.484
C 0.331 -0.453 0.676
N 0.121 -1.388 1.679
N -0.892 -1.118 2.378
C -1.139 -2.071 3.401
C -0.458 -3.290 3.509
N -0.740 -4.155 4.478
C -1.700 -3.792 5.334
C -2.374 -2.583 5.216
N -2.102 -1.714 4.243
N 1.310 -0.542 -0.198
C 1.151 0.563 -0.982
N 2.011 1.006 -2.008
N 2.716 0.233 -2.698
C 2.549 -1.178 -2.661
C 1.312 -1.885 -2.761
C 1.504 -3.229 -2.857
S 3.166 -3.645 -2.816
C 3.635 -2.007 -2.718
H -0.144 2.441 -3.590
H -1.366 3.708 -3.448
H -1.798 2.027 -3.128
H -2.824 2.703 -0.287
H -2.437 4.404 -0.505
H -1.768 3.531 0.867
H 1.099 4.389 -0.004
H 0.500 5.223 -1.441
H 1.697 3.930 -1.601
H -1.233 0.891 1.055
H 0.311 -3.556 2.799
H -1.937 -4.485 6.129
H -3.153 -2.309 5.914
H 0.342 -1.413 -2.768
H 0.756 -3.999 -2.946
H 4.671 -1.717 -2.693

Frequencies (harmonic, cm-1): 11, 16, 22, 26, 40, 49, 66, 81, 92, 123, 140, 156, 159, 172, 177, 186, 190, 197, 222, 235, 241, 267, 274, 336, 386, 392, 423, 427, 456, 517, 534, 544, 587, 597, 623, 634, 639, 651, 675, 684, 685, 701, 709, 710, 726, 737, 770, 772, 781, 794, 824, 842, 864, 870, 872, 873, 885, 892, 901, 922, 949, 970, 995, 1028, 1044, 1076, 1092, 1101, 1151, 1168, 1196, 1213, 1247, 1253, 1289, 1290, 1297, 1299, 1322, 1387, 1404, 1423, 1434, 1451, 1454, 1461, 1462, 1464, 1471, 1473, 1480, 1497, 1506, 1539, 1552, 1560, 1584, 1615, 3024, 3028, 3030, 3105, 3109, 3112, 3114, 3118, 3126, 3183, 3200, 3216, 3222, 3254, 3257, 3629
Zero-point energy: 184.9 kcal/mol
Entropy at 298.15 K (vibrations below 60 cm^-1 counted as 60): 692.7 J/(mol K)
Rotational constants (GHz): 0.213, 0.131, 0.086

### C[Si](C)(C)c1[nH]c(/N=N\c2cnccn2)nc1/N=N/c1ccsc1, C14H16N8SSi

40
C[Si](C)(C)c1[nH]c(/N=N\c2cnccn2)nc1/N=N/c1ccsc1
C -2.893 -2.464 -0.358
Si -2.706 -0.812 -1.192
C -4.353 0.056 -1.345
C -1.886 -0.993 -2.852
C -1.636 0.281 -0.109
N -2.004 1.465 0.470
C -0.937 1.954 1.163
N -1.159 3.127 1.903
N -0.212 3.793 2.374
C 1.142 3.467 2.031
C 2.015 3.038 3.029
N 3.286 2.768 2.756
C 3.672 2.969 1.493
C 2.805 3.460 0.527
N 1.522 3.716 0.788
N 0.103 1.153 1.104
C -0.322 0.121 0.320
N 0.424 -0.997 -0.057
N 1.597 -1.016 0.402
C 2.326 -2.146 0.002
C 1.900 -3.211 -0.851
C 2.881 -4.139 -1.021
S 4.311 -3.734 -0.156
C 3.613 -2.304 0.449
H -3.376 -2.365 0.614
H -1.913 -2.916 -0.202
H -3.492 -3.144 -0.967
H -4.249 1.038 -1.811
H -4.833 0.186 -0.373
H -5.033 -0.528 -1.966
H -2.465 -1.649 -3.503
H -1.779 -0.029 -3.349
H -0.890 -1.422 -2.730
H -2.899 1.921 0.411
H 1.670 2.897 4.044
H 4.703 2.751 1.253
H 3.146 3.653 -0.481
H 0.923 -3.264 -1.302
H 2.847 -5.041 -1.607
H 4.151 -1.637 1.101

Frequencies (harmonic, cm-1): 13, 26, 27, 35, 42, 47, 68, 75, 83, 130, 143, 151, 158, 170, 173, 175, 177, 197, 224, 232, 271, 276, 298, 338, 358, 396, 414, 432, 471, 489, 532, 566, 579, 611, 626, 634, 636, 642, 648, 681, 696, 701, 708, 709, 726, 739, 766, 771, 783, 804, 815, 838, 845, 865, 869, 870, 890, 902, 912, 929, 950, 974, 986, 1030, 1033, 1074, 1084, 1122, 1165, 1182, 1183, 1200, 1233, 1253, 1288, 1289, 1296, 1311, 1317, 1365, 1418, 1425, 1449, 1455, 1459, 1462, 1463, 1466, 1473, 1480, 1484, 1498, 1499, 1542, 1564, 1566, 1579, 1619, 3024, 3029, 3029, 3105, 3109, 3113, 3114, 3120, 3120, 3182, 3191, 3200, 3236, 3255, 3256, 3642
Zero-point energy: 184.9 kcal/mol
Entropy at 298.15 K (vibrations below 60 cm^-1 counted as 60): 692.4 J/(mol K)
Rotational constants (GHz): 0.198, 0.171, 0.099